Calculated positions (nm) and forces (kJ/mol/nm, ±9), a distorted molecule. Atoms in the order of the SMILES, hydrogens last

## C=CC[C@H]1[C@@H]2[C@@H](OC(C)=O)[C@H]12

Energy above the relaxed shape: 16.2 kJ/mol

atom x y z Fx Fy Fz
C1 -0.2142 0.1813 0.2225 -23 5 -12
C2 -0.1027 0.1649 0.2935 10 -18 -8
C3 0.0073 0.0676 0.2618 16 15 21
C4 -0.0230 -0.0253 0.1473 11 58 -4
C5 -0.0010 0.0242 0.0083 538 2420 -876
C6 0.0184 -0.1074 -0.0576 -26 15 -70
O7 0.1015 -0.1081 -0.1718 13 -14 -9
C8 0.0358 -0.1033 -0.2901 7 -1 0
C9 0.1327 -0.1070 -0.4044 -10 14 22
O10 -0.0837 -0.0969 -0.2993 -7 0 1
C11 0.0914 -0.0788 0.0678 27 40 -2
H12 -0.2886 0.2537 0.2523 6 -2 4
H13 -0.2337 0.1236 0.1332 3 -1 1
H14 -0.0875 0.2255 0.3820 6 8 12
H15 0.0289 0.0088 0.3514 -2 4 -11
H16 0.0990 0.1232 0.2398 -14 -10 -2
H17 -0.1079 -0.0913 0.1642 -16 -1 1
H18 0.0229 0.1327 -0.0319 -554 -2529 934
H19 -0.0618 -0.1803 -0.0632 15 20 2
H20 0.1964 -0.1947 -0.3958 8 -4 -4
H21 0.1966 -0.0190 -0.4006 -1 -10 -1
H22 0.0778 -0.1091 -0.4978 3 3 -6
H23 0.1974 -0.0742 0.0851 -10 -12 6